# Acidities of CP(C)N(N)C1CCOC1 (calculated, gas phase, 298.15 K, ±0.02 eV)

ion formed: atom, deprotonation enthalpy (eV)
- CP(C)N([NH-])C1CCOC1: N, 16.350